Bond lengths and angles, calculated (isolated molecules, atoms numbered as in the SMILES, hydrogens last):

COC(=O)[C@@]1(NC(=O)Nc2cn[nH]n2)SC[C@@H](Cl)[C@@]1(C)N:

| bond | length (Å) |
| --- | --- |
| C1-O2 | 1.433 |
| O2-C3 | 1.336 |
| C3=O4 | 1.198 |
| C3-C5 | 1.540 |
| C5-N6 | 1.437 |
| N6-C7 | 1.354 |
| C7=O8 | 1.216 |
| C7-N9 | 1.391 |
| N9-C10 | 1.378 |
| C10:C11 | 1.408 |
| C11:N12 | 1.330 |
| N12:N13 | 1.313 |
| N13:N14 | 1.334 |
| C5-S15 | 1.847 |
| S15-C16 | 1.819 |
| C16-C17 | 1.511 |
| C17-Cl18 | 1.789 |
| C17-C19 | 1.544 |
| C19-C20 | 1.523 |
| C19-N21 | 1.452 |
| C19-C5 | 1.558 |
| N14:C10 | 1.331 |

| angle | value (degrees) |
| --- | --- |
| C1-O2-C3 | 113.6 |
| O2-C3-O4 | 124.6 |
| O2-C3-C5 | 110.5 |
| O4-C3-C5 | 124.8 |
| C3-C5-N6 | 110.9 |
| C3-C5-S15 | 108.5 |
| C3-C5-C19 | 110.3 |
| N6-C5-S15 | 111.8 |
| N6-C5-C19 | 109.6 |
| S15-C5-C19 | 105.5 |
| C5-N6-C7 | 119.2 |
| N6-C7-O8 | 123.6 |
| N6-C7-N9 | 116.2 |
| O8-C7-N9 | 120.2 |

COC(=O)[C@@]1(NC(=O)Nc2cn[nH]n2)SC[C@@H](Cl)[C@]1(C)N:

| bond | length (Å) |
| --- | --- |
| C1-O2 | 1.434 |
| O2-C3 | 1.346 |
| C3=O4 | 1.197 |
| C3-C5 | 1.537 |
| C5-N6 | 1.442 |
| N6-C7 | 1.372 |
| C7=O8 | 1.217 |
| C7-N9 | 1.372 |
| N9-C10 | 1.386 |
| C10:C11 | 1.404 |
| C11:N12 | 1.334 |
| N12:N13 | 1.316 |
| N13:N14 | 1.329 |
| C5-S15 | 1.831 |
| S15-C16 | 1.822 |
| C16-C17 | 1.510 |
| C17-Cl18 | 1.790 |
| C17-C19 | 1.533 |
| C19-C20 | 1.526 |
| C19-N21 | 1.459 |
| C19-C5 | 1.566 |
| N14:C10 | 1.329 |

| angle | value (degrees) |
| --- | --- |
| C1-O2-C3 | 113.8 |
| O2-C3-O4 | 124.1 |
| O2-C3-C5 | 109.4 |
| O4-C3-C5 | 126.4 |
| C3-C5-N6 | 111.7 |
| C3-C5-S15 | 109.4 |
| C3-C5-C19 | 110.3 |
| N6-C5-S15 | 111.7 |
| N6-C5-C19 | 107.8 |
| S15-C5-C19 | 105.8 |
| C5-N6-C7 | 117.5 |
| N6-C7-O8 | 122.7 |
| N6-C7-N9 | 113.8 |
| O8-C7-N9 | 123.5 |

COC(=O)[C@@]1(NC(=O)Nc2cn[nH]n2)SC[C@H](Cl)[C@@]1(C)N:

| bond | length (Å) |
| --- | --- |
| C1-O2 | 1.433 |
| O2-C3 | 1.331 |
| C3=O4 | 1.202 |
| C3-C5 | 1.542 |
| C5-N6 | 1.451 |
| N6-C7 | 1.375 |
| C7=O8 | 1.217 |
| C7-N9 | 1.371 |
| N9-C10 | 1.386 |
| C10:C11 | 1.404 |
| C11:N12 | 1.334 |
| N12:N13 | 1.316 |
| N13:N14 | 1.328 |
| C5-S15 | 1.840 |
| S15-C16 | 1.815 |
| C16-C17 | 1.511 |
| C17-Cl18 | 1.789 |
| C17-C19 | 1.537 |
| C19-C20 | 1.528 |
| C19-N21 | 1.453 |
| C19-C5 | 1.573 |
| N14:C10 | 1.329 |

| angle | value (degrees) |
| --- | --- |
| C1-O2-C3 | 114.2 |
| O2-C3-O4 | 124.3 |
| O2-C3-C5 | 112.8 |
| O4-C3-C5 | 122.9 |
| C3-C5-N6 | 109.0 |
| C3-C5-S15 | 108.7 |
| C3-C5-C19 | 112.4 |
| N6-C5-S15 | 105.8 |
| N6-C5-C19 | 114.3 |
| S15-C5-C19 | 106.3 |
| C5-N6-C7 | 122.1 |
| N6-C7-O8 | 123.6 |
| N6-C7-N9 | 113.7 |
| O8-C7-N9 | 122.6 |

COC(=O)[C@@]1(NC(=O)Nc2cn[nH]n2)SC[C@H](Cl)[C@]1(C)N:

| bond | length (Å) |
| --- | --- |
| C1-O2 | 1.432 |
| O2-C3 | 1.332 |
| C3=O4 | 1.204 |
| C3-C5 | 1.538 |
| C5-N6 | 1.430 |
| N6-C7 | 1.355 |
| C7=O8 | 1.219 |
| C7-N9 | 1.387 |
| N9-C10 | 1.379 |
| C10:C11 | 1.407 |
| C11:N12 | 1.330 |
| N12:N13 | 1.314 |
| N13:N14 | 1.332 |
| C5-S15 | 1.848 |
| S15-C16 | 1.822 |
| C16-C17 | 1.515 |
| C17-Cl18 | 1.789 |
| C17-C19 | 1.538 |
| C19-C20 | 1.521 |
| C19-N21 | 1.456 |
| C19-C5 | 1.561 |
| N14:C10 | 1.329 |

| angle | value (degrees) |
| --- | --- |
| C1-O2-C3 | 114.0 |
| O2-C3-O4 | 124.0 |
| O2-C3-C5 | 112.3 |
| O4-C3-C5 | 123.6 |
| C3-C5-N6 | 111.6 |
| C3-C5-S15 | 109.2 |
| C3-C5-C19 | 109.1 |
| N6-C5-S15 | 112.2 |
| N6-C5-C19 | 109.4 |
| S15-C5-C19 | 105.1 |
| C5-N6-C7 | 118.2 |
| N6-C7-O8 | 123.2 |
| N6-C7-N9 | 116.9 |
| O8-C7-N9 | 119.9 |

COC(=O)[C@@]1(NC(=O)c2ccccc2)C[C@@H](C)CCO1:

| bond | length (Å) |
| --- | --- |
| C1-O2 | 1.434 |
| O2-C3 | 1.332 |
| C3=O4 | 1.202 |
| C3-C5 | 1.543 |
| C5-N6 | 1.456 |
| N6-C7 | 1.373 |
| C7=O8 | 1.219 |
| C7-C9 | 1.495 |
| C9:C10 | 1.395 |
| C10:C11 | 1.390 |
| C11:C12 | 1.390 |
| C12:C13 | 1.392 |
| C13:C14 | 1.388 |
| C5-C15 | 1.524 |
| C15-C16 | 1.524 |
| C16-C17 | 1.520 |
| C16-C18 | 1.524 |
| C18-C19 | 1.514 |
| C19-O20 | 1.431 |
| O20-C5 | 1.413 |
| C14:C9 | 1.394 |

| angle | value (degrees) |
| --- | --- |
| C1-O2-C3 | 114.0 |
| O2-C3-O4 | 124.5 |
| O2-C3-C5 | 112.4 |
| O4-C3-C5 | 123.1 |
| C3-C5-N6 | 108.6 |
| C3-C5-C15 | 113.7 |
| C3-C5-O20 | 102.7 |
| N6-C5-C15 | 112.4 |
| N6-C5-O20 | 107.2 |
| C15-C5-O20 | 111.6 |
| C5-N6-C7 | 120.5 |
| N6-C7-O8 | 122.7 |
| N6-C7-C9 | 115.6 |
| O8-C7-C9 | 121.7 |

COC(=O)[C@@]1(NC(=O)c2ccccc2)C[C@H](C)CCO1:

| bond | length (Å) |
| --- | --- |
| C1-O2 | 1.432 |
| O2-C3 | 1.335 |
| C3=O4 | 1.203 |
| C3-C5 | 1.547 |
| C5-N6 | 1.447 |
| N6-C7 | 1.359 |
| C7=O8 | 1.222 |
| C7-C9 | 1.494 |
| C9:C10 | 1.394 |
| C10:C11 | 1.388 |
| C11:C12 | 1.392 |
| C12:C13 | 1.390 |
| C13:C14 | 1.390 |
| C5-C15 | 1.525 |
| C15-C16 | 1.527 |
| C16-C17 | 1.520 |
| C16-C18 | 1.524 |
| C18-C19 | 1.514 |
| C19-O20 | 1.428 |
| O20-C5 | 1.414 |
| C14:C9 | 1.395 |

| angle | value (degrees) |
| --- | --- |
| C1-O2-C3 | 114.2 |
| O2-C3-O4 | 124.2 |
| O2-C3-C5 | 111.0 |
| O4-C3-C5 | 124.7 |
| C3-C5-N6 | 110.4 |
| C3-C5-C15 | 111.7 |
| C3-C5-O20 | 108.6 |
| N6-C5-C15 | 111.3 |
| N6-C5-O20 | 102.5 |
| C15-C5-O20 | 111.9 |
| C5-N6-C7 | 120.4 |
| N6-C7-O8 | 121.5 |
| N6-C7-C9 | 116.5 |
| O8-C7-C9 | 122.1 |